# Reaction enthalpies from bond strengths (computed, isolated molecules, 298.15 K, bond dissociation enthalpies in kJ/mol, ±2 kJ/mol)

C#CC1CCCC1 + OO → O + C#CC1CCC(O)C1: ΔH -274.0 kJ/mol
  broken: H-C in C#CC1CCCC1 402.5, O-O in OO 209.5
  formed: H-O in O 496.4, C-O in C#CC1CCC(O)C1 389.6